Proton affinities (computed, gas phase, 298.15 K, from a machine-learned potential, ±2 kJ/mol)

CC(=O)OCOC(=O)OCC(C)(C)C

| ion formed | atom | proton affinity (kJ/mol) |
| --- | --- | --- |
| CC(=O)OCOC(=[OH+])OCC(C)(C)C | O | 873.8 |
| CC(=[OH+])OCOC(=O)OCC(C)(C)C | O | 870.6 |

CC(=O)OCOC(=O)OCCC(=O)O

| ion formed | atom | proton affinity (kJ/mol) |
| --- | --- | --- |
| CC(=O)OCOC(=[OH+])OCCC(=O)O | O | 886.2 |
| CC(=[OH+])OCOC(=O)OCCC(=O)O | O | 884.4 |
| CC(=O)OCOC(=O)OCCC(O)=[OH+] | O | 883.7 |

CC(=O)OCOC(=O)OC[Si](C)(C)C

| ion formed | atom | proton affinity (kJ/mol) |
| --- | --- | --- |
| CC(=O)OCOC(=[OH+])OC[Si](C)(C)C | O | 880.8 |
| CC(=[OH+])OCOC(=O)OC[Si](C)(C)C | O | 877.3 |

CC(C)(C)COC(=O)OCCF

| ion formed | atom | proton affinity (kJ/mol) |
| --- | --- | --- |
| CC(C)(C)COC(=[OH+])OCCF | O | 849.0 |
| CC(C)(C)C[OH+]C(=O)OCCF | O | 764.2 |
| CC(C)(C)COC(=O)[OH+]CCF | O | 757.2 |